Computed conformers (gas phase, atoms numbered as in the SMILES, hydrogens last, ±0.4 kJ/mol)

O=C(CC1CCC1)NCS:

conformer: shape | relative energy (kJ/mol)
- 1: O1-C2-C3-C4 72°; C2-C3-C4-C5 70°; O1-C2-N8-C9 -9°; C2-N8-C9-S10 -74°; N8-C9-S10-H23 70° | 0.00
- 2: O1-C2-C3-C4 77°; C2-C3-C4-C5 -58°; O1-C2-N8-C9 -8°; C2-N8-C9-S10 -73°; N8-C9-S10-H23 70° | 1.31
- 3: O1-C2-C3-C4 7°; C2-C3-C4-C5 -176°; O1-C2-N8-C9 10°; C2-N8-C9-S10 75°; N8-C9-S10-H23 -70° | 2.24
- 4: O1-C2-C3-C4 72°; C2-C3-C4-C5 48°; O1-C2-N8-C9 7°; C2-N8-C9-S10 76°; N8-C9-S10-H23 -69° | 3.40

O=C(C[C@@H]1CO1)NCB(O)O:

- 1: O1-C2-C3-C4 49°; C2-C3-C4-C5 -90°; O1-C2-N7-C8 7°; C2-N7-C8-B9 -65°; N7-C8-B9-O10 -133°; hydrogen bond O11-H···O1 1.79 Å | 0.00
- 2: O1-C2-C3-C4 56°; C2-C3-C4-C5 -89°; O1-C2-N7-C8 -4°; C2-N7-C8-B9 65°; N7-C8-B9-O10 132°; hydrogen bond O11-H···O1 1.80 Å | 0.63
- 3: O1-C2-C3-C4 130°; C2-C3-C4-C5 144°; O1-C2-N7-C8 -1°; C2-N7-C8-B9 -179°; N7-C8-B9-O10 177°; hydrogen bond N7-H···O6 2.19 Å | 7.74

O=C(C[C@@H]1CO1)NCC1CC1:

- 1: O1-C2-C3-C4 -121°; C2-C3-C4-C5 17°; O1-C2-N7-C8 9°; C2-N7-C8-C9 74°; N7-C8-C9-C10 150°; hydrogen bond N7-H···O6 2.11 Å | 0.00
- 2: O1-C2-C3-C4 137°; C2-C3-C4-C5 142°; O1-C2-N7-C8 3°; C2-N7-C8-C9 94°; N7-C8-C9-C10 -150°; hydrogen bond N7-H···O6 2.12 Å | 0.22
- 3: O1-C2-C3-C4 143°; C2-C3-C4-C5 141°; O1-C2-N7-C8 6°; C2-N7-C8-C9 85°; N7-C8-C9-C10 82°; hydrogen bond N7-H···O6 2.12 Å | 1.14
- 4: O1-C2-C3-C4 127°; C2-C3-C4-C5 142°; O1-C2-N7-C8 -3°; C2-N7-C8-C9 157°; N7-C8-C9-C10 78°; hydrogen bond N7-H···O6 2.15 Å | 1.54

O=C(C[C@@H]1CO1)NC[C@@H]1CO1:

- 1: O1-C2-C3-C4 -128°; C2-C3-C4-C5 19°; O1-C2-N7-C8 10°; C2-N7-C8-C9 70°; N7-C8-C9-C10 137°; hydrogen bond N7-H···O6 2.04 Å | 0.00
- 2: O1-C2-C3-C4 104°; C2-C3-C4-C5 143°; O1-C2-N7-C8 -6°; C2-N7-C8-C9 -124°; N7-C8-C9-C10 28° | 1.42
- 3: O1-C2-C3-C4 137°; C2-C3-C4-C5 143°; O1-C2-N7-C8 -2°; C2-N7-C8-C9 -95°; N7-C8-C9-C10 26°; hydrogen bond N7-H···O6 2.12 Å | 1.80
- 4: O1-C2-C3-C4 142°; C2-C3-C4-C5 141°; O1-C2-N7-C8 5°; C2-N7-C8-C9 81°; N7-C8-C9-C10 146°; hydrogen bond N7-H···O6 2.13 Å | 2.28

O=C(C[C@@H]1CO1)NC[C@H]1CO1:

- 1: O1-C2-C3-C4 -72°; C2-C3-C4-C5 30°; O1-C2-N7-C8 8°; C2-N7-C8-C9 114°; N7-C8-C9-C10 -30° | 0.00
- 2: O1-C2-C3-C4 136°; C2-C3-C4-C5 142°; O1-C2-N7-C8 2°; C2-N7-C8-C9 95°; N7-C8-C9-C10 -26°; hydrogen bond N7-H···O6 2.14 Å | 1.37
- 3: O1-C2-C3-C4 133°; C2-C3-C4-C5 141°; O1-C2-N7-C8 -4°; C2-N7-C8-C9 -81°; N7-C8-C9-C10 -143°; hydrogen bond N7-H···O6 2.11 Å | 2.87
- 4: O1-C2-C3-C4 140°; C2-C3-C4-C5 141°; O1-C2-N7-C8 2°; C2-N7-C8-C9 84°; N7-C8-C9-C10 94°; hydrogen bond N7-H···O6 2.10 Å | 6.12

O=C(C[C@@H]1CO1)NCCO:

- 1: O1-C2-C3-C4 -121°; C2-C3-C4-C5 19°; O1-C2-N7-C8 7°; C2-N7-C8-C9 82°; N7-C8-C9-O10 -52°; hydrogen bond N7-H···O6 2.09 Å; hydrogen bond O10-H···O1 2.07 Å | 0.00
- 2: O1-C2-C3-C4 -82°; C2-C3-C4-C5 33°; O1-C2-N7-C8 17°; C2-N7-C8-C9 71°; N7-C8-C9-O10 54°; hydrogen bond O10-H···O6 2.02 Å | 1.72
- 3: O1-C2-C3-C4 135°; C2-C3-C4-C5 140°; O1-C2-N7-C8 -5°; C2-N7-C8-C9 67°; N7-C8-C9-O10 -85°; hydrogen bond N7-H···O6 2.10 Å; hydrogen bond O10-H···O1 1.86 Å | 3.30
- 4: O1-C2-C3-C4 130°; C2-C3-C4-C5 141°; O1-C2-N7-C8 -4°; C2-N7-C8-C9 83°; N7-C8-C9-O10 61°; hydrogen bond N7-H···O6 2.12 Å | 10.05